**Bonds broken and formed (calculated, isolated molecules, 298.15 K, bond dissociation enthalpies in kJ/mol, machine-learned potential, ±2 kJ/mol)**

N#CC(N)Cc1cccs1 + N → NN + N#CCCc1cccs1
Broken: N-C in N#CC(N)Cc1cccs1 332, N-H in N 449
Formed: N-N in NN 274, C-H in N#CCCc1cccs1 391
ΔH = 781 - 665 = 116 kJ/mol

OCCl + F → FCCl + O
Broken: C-O in OCCl 396, F-H in F 570
Formed: C-F in FCCl 459, O-H in O 496
ΔH = 966 - 955 = 11 kJ/mol

C#Cc1cccc(C=C)c1 + OO → O + C#Cc1cccc(C=CO)c1
Broken: H-C in C#Cc1cccc(C=C)c1 464, O-O in OO 210
Formed: H-O in O 496, C-O in C#Cc1cccc(C=CO)c1 457
ΔH = 674 - 953 = -279 kJ/mol

C=CC1CCC(C2CC2)C(OC(C)=O)C1 + F → CC(=O)F + C=CC1CCC(C2CC2)C(O)C1
Broken: C-O in C=CC1CCC(C2CC2)C(OC(C)=O)C1 422, F-H in F 570
Formed: C-F in CC(=O)F 509, O-H in C=CC1CCC(C2CC2)C(O)C1 438
ΔH = 992 - 947 = 45 kJ/mol

COC(=O)c1ccc(C=O)cc1 + ClCl → O=Cc1ccc(C(=O)OCCl)cc1 + Cl
Broken: C-H in COC(=O)c1ccc(C=O)cc1 416, Cl-Cl in ClCl 242
Formed: C-Cl in O=Cc1ccc(C(=O)OCCl)cc1 343, H-Cl in Cl 431
ΔH = 658 - 774 = -116 kJ/mol